Computed electron affinities of radicals (isolated molecules, 298.15 K, ±0.5 kcal/mol):

{"radical": "[C]#CCCC(=O)CCO", "anion": "[C-]#CCCC(=O)CCO", "electron_affinity_kcal_per_mol": 81.3}
{"radical": "C#CC[CH]C(=O)CCO", "anion": "C#CC[CH-]C(=O)CCO", "electron_affinity_kcal_per_mol": 55.5}
{"radical": "C#CCCC(=O)[CH]CO", "anion": "C#CCCC(=O)[CH-]CO", "electron_affinity_kcal_per_mol": 54.5}
{"radical": "C#CCCC(=O)CC[O]", "anion": "C#CCCC(=O)CC[O-]", "electron_affinity_kcal_per_mol": 57.5}
{"radical": "[C]#CCCC(=O)CCc1ccccc1", "anion": "[C-]#CCCC(=O)CCc1ccccc1", "electron_affinity_kcal_per_mol": 77.6}
{"radical": "C#CC[CH]C(=O)CCc1ccccc1", "anion": "C#CC[CH-]C(=O)CCc1ccccc1", "electron_affinity_kcal_per_mol": 49.6}
{"radical": "C#CCCC(=O)[CH]Cc1ccccc1", "anion": "C#CCCC(=O)[CH-]Cc1ccccc1", "electron_affinity_kcal_per_mol": 49.9}
{"radical": "[C]#CCCC(=O)Cc1ccc(OC)cc1", "anion": "[C-]#CCCC(=O)Cc1ccc(OC)cc1", "electron_affinity_kcal_per_mol": 77.8}
{"radical": "C#CC[CH]C(=O)Cc1ccc(OC)cc1", "anion": "C#CC[CH-]C(=O)Cc1ccc(OC)cc1", "electron_affinity_kcal_per_mol": 49.1}
{"radical": "C#CCCC(=O)[CH]c1ccc(OC)cc1", "anion": "C#CCCC(=O)[CH-]c1ccc(OC)cc1", "electron_affinity_kcal_per_mol": 48.8}
{"radical": "C=C(C)[CH]C(=O)CCC", "anion": "C=C(C)[CH-]C(=O)CCC", "electron_affinity_kcal_per_mol": 43.6}
{"radical": "C=C(C)CC(=O)[CH]CC", "anion": "C=C(C)CC(=O)[CH-]CC", "electron_affinity_kcal_per_mol": 42.4}
{"radical": "C=C(C)[CH]C(=O)CCCO", "anion": "C=C(C)[CH-]C(=O)CCCO", "electron_affinity_kcal_per_mol": 54.6}
{"radical": "C=C(C)CC(=O)[CH]CCO", "anion": "C=C(C)CC(=O)[CH-]CCO", "electron_affinity_kcal_per_mol": 52.1}
{"radical": "C=C(C)[CH]C(=O)COC(F)(F)F", "anion": "C=C(C)[CH-]C(=O)COC(F)(F)F", "electron_affinity_kcal_per_mol": 52.5}
{"radical": "C=C(C)CC(=O)[CH]OC(F)(F)F", "anion": "C=C(C)CC(=O)[CH-]OC(F)(F)F", "electron_affinity_kcal_per_mol": 52.7}
{"radical": "C=C[CH]C(=O)CC#N", "anion": "C=C[CH-]C(=O)CC#N", "electron_affinity_kcal_per_mol": 54.6}
{"radical": "C=CCC(=O)[CH]C#N", "anion": "C=CCC(=O)[CH-]C#N", "electron_affinity_kcal_per_mol": 69.1}
{"radical": "C=CCC(=O)[CH]C(=O)OC", "anion": "C=CCC(=O)[CH-]C(=O)OC", "electron_affinity_kcal_per_mol": 66.2}
{"radical": "C=C[CH]C(=O)CC1CC1", "anion": "C=C[CH-]C(=O)CC1CC1", "electron_affinity_kcal_per_mol": 43.3}
{"radical": "C=CCC(=O)[CH]C1CC1", "anion": "C=CCC(=O)[CH-]C1CC1", "electron_affinity_kcal_per_mol": 40.3}
{"radical": "C=C[CH]C(=O)CC=[N+]=[N-]", "anion": "C=C[CH-]C(=O)CC=[N+]=[N-]", "electron_affinity_kcal_per_mol": 49.4}
{"radical": "C=CCC(=O)[CH]C=[N+]=[N-]", "anion": "C=CCC(=O)[CH-]C=[N+]=[N-]", "electron_affinity_kcal_per_mol": 39.0}
{"radical": "C=C[CH]C(=O)CCC", "anion": "C=C[CH-]C(=O)CCC", "electron_affinity_kcal_per_mol": 42.8}
{"radical": "C=CCC(=O)[CH]CC", "anion": "C=CCC(=O)[CH-]CC", "electron_affinity_kcal_per_mol": 42.6}
{"radical": "C=C[CH]C(=O)CCc1ccccc1", "anion": "C=C[CH-]C(=O)CCc1ccccc1", "electron_affinity_kcal_per_mol": 46.5}
{"radical": "C=CCC(=O)[CH]Cc1ccccc1", "anion": "C=CCC(=O)[CH-]Cc1ccccc1", "electron_affinity_kcal_per_mol": 48.2}